## Acidities (computed, gas phase, 298.15 K, machine-learned potential, ±2 kJ/mol)

### NCc1cccc2cc(-c3ccccc3)[nH]c12

ion formed: atom; deprotonation enthalpy (kJ/mol)
- NCc1cccc2cc(-c3ccccc3)[n-]c12: N; 1428

### NCc1cccc2cc(C(=O)O)[nH]c12

- NCc1cccc2cc(C(=O)[O-])[nH]c12: O; 1403
- NCc1cccc2cc(C(=O)O)[n-]c12: N; 1425

### NCc1cccc2cc(C(F)(F)F)[nH]c12

- NCc1cccc2cc(C(F)(F)F)[n-]c12: N; 1404

### NCc1cccc2cc(C(N)=O)[nH]c12

- NCc1cccc2cc(C(N)=O)[n-]c12: N; 1409
- [NH-]C(=O)c1cc2cccc(CN)c2[nH]1: N; 1463

### NCc1cccc2cc(C3CC3)[nH]c12

- NCc1cccc2cc(C3CC3)[n-]c12: N; 1450

### NCc1cccc2cc(CO)[nH]c12

- NCc1cccc2cc(CO)[n-]c12: N; 1425
- NCc1cccc2cc(C[O-])[nH]c12: O; 1503

### NCc1cccc2cc(Cl)[nH]c12

- NCc1cccc2cc(Cl)[n-]c12: N; 1414

### NCc1cccc2cc(F)[nH]c12

- NCc1cccc2cc(F)[n-]c12: N; 1411